Conformers (computed, gas phase, atoms numbered as in the SMILES, hydrogens last, from a machine-learned potential, ±0.1 kcal/mol):

CC(=O)N[C@@H]1CC[C@H]2CNC[C@@H]21:

{"conformer": "1", "shape": "C1-C2-N4-C5 -178°; C2-N4-C5-C6 -164°", "relative_energy_kcal_per_mol": 0.00}
{"conformer": "2", "shape": "C1-C2-N4-C5 180°; C2-N4-C5-C6 -75°", "relative_energy_kcal_per_mol": 0.74}
{"conformer": "3", "shape": "C1-C2-N4-C5 -179°; C2-N4-C5-C6 -75°", "relative_energy_kcal_per_mol": 1.05}
{"conformer": "4", "shape": "C1-C2-N4-C5 12°; C2-N4-C5-C6 -163°", "relative_energy_kcal_per_mol": 2.12}
{"conformer": "5", "shape": "C1-C2-N4-C5 -174°; C2-N4-C5-C6 55°", "relative_energy_kcal_per_mol": 2.59}

CC(=O)Nc1ncc(NC(=O)n2cnnn2)nn1:

{"conformer": "1", "shape": "C1-C2-N4-C5 0°; C2-N4-C5-N6 180°; C7-C8-N9-C10 1°; C8-N9-C10-O11 0°; N9-C10-N12-C13 180°", "relative_energy_kcal_per_mol": 0.00}
{"conformer": "2", "shape": "C1-C2-N4-C5 0°; C2-N4-C5-N6 0°; C7-C8-N9-C10 0°; C8-N9-C10-O11 0°; N9-C10-N12-C13 180°", "relative_energy_kcal_per_mol": 0.19}
{"conformer": "3", "shape": "C1-C2-N4-C5 -178°; C2-N4-C5-N6 -20°; C7-C8-N9-C10 1°; C8-N9-C10-O11 1°; N9-C10-N12-C13 180°", "relative_energy_kcal_per_mol": 2.85}
{"conformer": "4", "shape": "C1-C2-N4-C5 -179°; C2-N4-C5-N6 163°; C7-C8-N9-C10 -1°; C8-N9-C10-O11 1°; N9-C10-N12-C13 -180°", "relative_energy_kcal_per_mol": 3.82}
{"conformer": "5", "shape": "C1-C2-N4-C5 1°; C2-N4-C5-N6 1°; C7-C8-N9-C10 179°; C8-N9-C10-O11 1°; N9-C10-N12-C13 -180°; hydrogen bond N9-H···N16 2.13 Å", "relative_energy_kcal_per_mol": 6.99}

C[Si](C)(C)C1=C[C@@H]1c1ccc([N+](=O)[O-])cc1:

{"conformer": "1", "shape": "C1-Si2-C5-C6 -9°; C6-C7-C8-C9 -26°; C10-C11-N12-O13 -180°", "relative_energy_kcal_per_mol": 0.00}
{"conformer": "2", "shape": "C1-Si2-C5-C6 -130°; C6-C7-C8-C9 -31°; C10-C11-N12-O13 0°", "relative_energy_kcal_per_mol": 0.05}
{"conformer": "3", "shape": "C1-Si2-C5-C6 -117°; C6-C7-C8-C9 -19°; C10-C11-N12-O13 -180°", "relative_energy_kcal_per_mol": 0.07}

CC(=O)/C=C/C=C\C#N:

{"conformer": "1", "shape": "C1-C2-C4-C5 0°; C4-C5-C6-C7 -180°", "relative_energy_kcal_per_mol": 0.00}
{"conformer": "2", "shape": "C1-C2-C4-C5 177°; C4-C5-C6-C7 179°", "relative_energy_kcal_per_mol": 1.17}
{"conformer": "3", "shape": "C1-C2-C4-C5 -180°; C4-C5-C6-C7 -22°", "relative_energy_kcal_per_mol": 3.32}
{"conformer": "4", "shape": "C1-C2-C4-C5 3°; C4-C5-C6-C7 29°", "relative_energy_kcal_per_mol": 4.50}